Calculated geometry (isolated molecules, Å, at the energy minimum)

20
C7H7F2NO2S
C -0.237 0.378 0.528
S -0.421 -1.170 1.353
C 1.168 2.087 -0.385
C -1.381 1.053 0.117
C -1.208 2.248 -0.554
C 1.037 0.880 0.291
H 1.571 -2.798 0.298
C 0.780 -2.744 -0.444
O -1.731 -1.204 1.910
H 1.902 0.337 0.638
H 2.150 2.491 -0.576
O 0.755 -1.393 2.125
H -1.271 -2.369 -0.348
H 0.616 -3.705 -0.923
C 0.042 2.780 -0.817
H 0.120 3.720 -1.341
F 1.187 -1.858 -1.436
N -0.418 -2.328 0.188
F -2.294 2.922 -0.956
H -2.369 0.672 0.332
SMILES: O=S(=O)(NCF)c1cccc(F)c1

31
C13H13NO3S
O 2.415 -2.087 0.714
C -3.784 -1.486 -0.067
H 3.086 1.167 -1.817
C 2.913 -0.023 2.575
C -2.042 0.105 -0.607
H 3.227 0.834 3.163
H 1.835 0.037 2.409
H 2.956 -1.924 2.796
C -4.711 -0.454 0.033
O 3.266 -1.164 3.302
C -4.305 0.857 -0.188
C -2.460 -1.209 -0.384
C 0.405 -0.323 -0.348
C 1.023 1.692 -2.165
H 4.563 0.084 1.286
C 2.051 0.973 -1.575
O 4.099 -1.078 -0.821
C -2.981 1.134 -0.506
H -1.095 1.964 -2.335
C -0.303 1.411 -1.849
H -2.669 2.159 -0.653
H -5.740 -0.670 0.282
H 1.251 2.466 -2.883
S 3.019 -0.940 0.100
H -4.092 -2.509 0.097
H 0.194 -1.113 0.359
N 3.551 0.078 1.272
C -0.632 0.404 -0.939
H -5.016 1.667 -0.104
H -1.751 -2.020 -0.479
C 1.723 -0.030 -0.667
SMILES: O=S(=O)(NCO)c1cccc(-c2ccccc2)c1

22
C7H9NO4S
H -2.263 -0.386 0.444
H 1.766 0.053 -3.363
N -0.014 -1.109 -1.883
C -1.317 0.092 2.323
O -1.819 0.549 -1.950
H 1.565 1.516 0.163
H -0.162 0.684 4.019
O 1.851 -0.907 -3.372
C 0.778 1.107 0.778
H -0.650 -1.511 -2.560
C 1.396 -1.365 -2.132
S -0.450 0.441 -1.566
C -1.396 0.032 0.940
C -0.196 0.649 2.940
H 1.699 1.591 2.654
O 0.546 1.325 -2.098
C -0.341 0.540 0.187
H -3.021 -0.718 2.597
O -2.305 -0.372 3.134
H 1.953 -0.922 -1.305
C 0.839 1.152 2.170
H 1.542 -2.441 -2.121
SMILES: O=S(=O)(NCO)c1cccc(O)c1

21
C7H8BrNO2S2
H -0.961 0.249 -3.346
H 2.826 -0.659 0.063
H 1.873 0.827 -0.092
H 4.193 0.159 2.097
C -0.410 -0.536 -1.428
O 0.981 -2.448 0.270
C 2.365 0.153 0.615
S 0.298 -1.467 1.045
C -2.230 1.006 -1.797
C -1.178 0.242 -2.288
C -0.711 -0.537 -0.070
C -2.514 0.980 -0.436
H -2.001 0.177 1.498
H -2.831 1.609 -2.461
O -0.494 -1.796 2.181
C -1.766 0.212 0.444
H 0.397 -1.152 -1.796
Br -3.953 2.003 0.227
N 1.438 -0.421 1.581
S 3.607 1.164 1.437
H 1.071 0.236 2.257
SMILES: O=S(=O)(NCS)c1cccc(Br)c1